**Computed geometry and vibrations (gas phase, Å, at the energy minimum)**

**N#Cc1ccc2cccc(C(F)(F)F)c2c1, C12H6F3N**

22
C12H6F3N
N -1.04 -4.63 -0.96
C -0.90 -3.48 -0.94
C -0.74 -2.06 -0.94
C -1.24 -1.30 -2.03
C -1.09 0.06 -2.02
C -0.44 0.72 -0.95
C -0.28 2.13 -0.96
C 0.35 2.76 0.08
C 0.85 2.02 1.16
C 0.72 0.65 1.20
C 1.27 -0.11 2.37
F 2.20 -1.00 1.98
F 1.85 0.69 3.26
F 0.32 -0.79 3.01
C 0.06 -0.04 0.14
C -0.10 -1.45 0.12
H -1.73 -1.81 -2.84
H -1.46 0.65 -2.85
H -0.67 2.69 -1.80
H 0.47 3.84 0.07
H 1.35 2.52 1.97
H 0.26 -2.06 0.93

Vibrational wavenumbers, cm⁻¹: 57, 70, 102, 111, 181, 185, 215, 317, 319, 331, 400, 423, 437, 442, 516, 523, 552, 571, 603, 610, 660, 685, 695, 749, 768, 806, 856, 858, 902, 917, 946, 985, 1001, 1011, 1082, 1155, 1167, 1177, 1187, 1198, 1229, 1254, 1291, 1348, 1366, 1412, 1418, 1483, 1493, 1545, 1631, 1649, 1677, 2281, 3186, 3190, 3208, 3215, 3226, 3232
Zero-point energy: 395.4 kJ/mol
Entropy at 298.15 K (vibrations below 60 cm^-1 counted as 60): 460.7 J/(mol K)
Rotational constants (GHz): 0.761, 0.454, 0.299

**N#Cc1ccc2cccc(C=O)c2c1, C12H7NO**

21
C12H7NO
N 0.82 -4.72 0.72
C 0.71 -3.57 0.73
C 0.59 -2.14 0.77
C 1.08 -1.44 1.89
C 0.97 -0.08 1.93
C 0.37 0.64 0.87
C 0.26 2.05 0.92
C -0.32 2.75 -0.10
C -0.81 2.06 -1.23
C -0.72 0.68 -1.32
C -1.28 0.10 -2.56
O -1.32 -1.08 -2.85
C -0.13 -0.07 -0.26
C -0.00 -1.48 -0.29
H 1.54 -1.99 2.70
H 1.34 0.48 2.79
H 0.64 2.56 1.79
H -0.40 3.83 -0.06
H -1.26 2.61 -2.04
H -1.68 0.85 -3.26
H -0.37 -2.03 -1.14

Vibrational wavenumbers, cm⁻¹: 61, 109, 117, 150, 207, 227, 272, 351, 381, 403, 438, 475, 502, 530, 558, 572, 655, 666, 686, 736, 767, 800, 853, 890, 918, 936, 954, 984, 1000, 1018, 1073, 1091, 1168, 1182, 1201, 1231, 1254, 1295, 1358, 1401, 1410, 1440, 1476, 1492, 1544, 1619, 1640, 1671, 1751, 2281, 2928, 3175, 3184, 3188, 3210, 3213, 3244
Zero-point energy: 406.4 kJ/mol
Entropy at 298.15 K (vibrations below 60 cm^-1 counted as 60): 428.1 J/(mol K)
Rotational constants (GHz): 1.120, 0.581, 0.382